## Calculated deprotonation enthalpies (gas phase, 298.15 K, machine-learned potential, ±3 kJ/mol)

### CC(=O)Nc1cccc(C(=O)CN(C)C)c1

ion formed: atom | deprotonation enthalpy (kJ/mol)
- CC(=O)[N-]c1cccc(C(=O)CN(C)C)c1: N | 1432.5
- CC(=O)Nc1cccc(C(=O)[CH-]N(C)C)c1: C | 1484.4
- [CH2-]C(=O)Nc1cccc(C(=O)CN(C)C)c1: C | 1515.0

### CC(=O)Nc1cccc(C(=O)CN)c1

- CC(=O)[N-]c1cccc(C(=O)CN)c1: N | 1427.7
- CC(=O)Nc1cccc(C(=O)[CH-]N)c1: C | 1481.3
- [CH2-]C(=O)Nc1cccc(C(=O)CN)c1: C | 1510.4
- CC(=O)Nc1cccc(C(=O)C[NH-])c1: N | 1575.6

### CC(=O)Nc1cccc(C(=O)COC(C)=O)c1

- CC(=O)[N-]c1cccc(C(=O)COC(C)=O)c1: N | 1420.6
- CC(=O)Nc1cccc(C(=O)[CH-]OC(C)=O)c1: C | 1469.5
- [CH2-]C(=O)Nc1cccc(C(=O)COC(C)=O)c1: C | 1503.7
- [CH2-]C(=O)OCC(=O)c1cccc(NC(C)=O)c1: C | 1507.1

### CC(=O)Nc1cccc(C(=O)C[N+](=O)[O-])c1

- CC(=O)Nc1cccc(C(=O)[CH-][N+](=O)[O-])c1: C | 1375.0
- CC(=O)[N-]c1cccc(C(=O)C[N+](=O)[O-])c1: N | 1397.8
- [CH2-]C(=O)Nc1cccc(C(=O)C[N+](=O)[O-])c1: C | 1482.6

### CC(=O)OCC(=O)c1cccc(Br)c1

- CC(=O)O[CH-]C(=O)c1cccc(Br)c1: C | 1454.7
- [CH2-]C(=O)OCC(=O)c1cccc(Br)c1: C | 1498.6

### CC(=O)OCC(=O)c1cccc(C#N)c1

- CC(=O)O[CH-]C(=O)c1cccc(C#N)c1: C | 1437.1
- [CH2-]C(=O)OCC(=O)c1cccc(C#N)c1: C | 1483.5